Computed enthalpies of homolysis of N#CC1CCN(C(=O)O)C1 (isolated molecules, 298.15 K, machine-learned potential, ±2 kJ/mol)

| bond | radicals formed | enthalpy of homolysis (kJ/mol) |
| --- | --- | --- |
| C-C | [C]#N + O=C(O)N1C[CH]CC1 | 493 |
| C-N | N#CC1CC[N]C1 + O=[C]O | 398 |
| C-O | N#CC1CCN([C]=O)C1 + [OH] | 458 |
| C-H | N#C[C]1CCN(C(=O)O)C1 + [H] | 379 |
| C-H | N#CC1[CH]CN(C(=O)O)C1 + [H] | 420 |
| C-H | N#CC1C[CH]N(C(=O)O)C1 + [H] | 388 |
| O-H | N#CC1CCN(C([O])=O)C1 + [H] | 460 |
| C-H | N#CC1[CH]N(C(=O)O)CC1 + [H] | 390 |